**Calculated reaction energies (isolated molecules, 298.15 K, machine-learned potential, ±0.8 kcal/mol)**

reaction	type	heat of reaction (kcal/mol)	Gibbs energy of reaction (kcal/mol)
COc1oc(CN)cc1C + chlorine (ClCl) → COc1oc(CN)c(Cl)c1C + hydrogen chloride (Cl)	chlorination of the aromatic ring	-28.6	-28.3
COc1oc(CN)cc1C + chlorine (ClCl) → Cc1cc(CN)oc1OCCl + hydrogen chloride (Cl)	chlorination of a saturated carbon	-31.8	-30.8
COc1oc(CN)cc1C + chlorine (ClCl) → COc1oc(C(N)Cl)cc1C + hydrogen chloride (Cl)	chlorination of a saturated carbon	-34.3	-33.5
COc1oc(CN)cc1C + nitric acid (O[N+](=O)[O-]) → COc1oc(CN)c([N+](=O)[O-])c1C + water (O)	nitration of the aromatic ring with nitric acid	-30.0	-28.0
COc1oc(Cc2ccccc2)cc1CN + chlorine (ClCl) → COc1oc(Cc2ccccc2)cc1C(N)Cl + hydrogen chloride (Cl)	chlorination of a saturated carbon	-34.5	-33.5
COc1oc(Cc2ccccc2)cc1CN + chlorine (ClCl) → COc1oc(Cc2ccccc2)c(Cl)c1CN + hydrogen chloride (Cl)	chlorination of the aromatic ring	-28.4	-27.5
COc1oc(Cc2ccccc2)cc1CN + methane (C) → COc1oc(C)cc1CN + toluene (Cc1ccccc1)	exchange of groups with methane	2.5	-0.9
COc1oc(Cc2ccccc2)cc1CN + methane (C) → methylamine (CN) + COc1oc(Cc2ccccc2)cc1C	exchange of groups with methane	4.0	2.0
COc1oc(N(C)C)cc1OC(C)=O + chlorine (ClCl) → COc1oc(N(C)C)c(Cl)c1OC(C)=O + hydrogen chloride (Cl)	chlorination of the aromatic ring	-23.1	-23.1
COc1oc(N(C)C)cc1OC(C)=O + chlorine (ClCl) → COc1oc(N(C)CCl)cc1OC(C)=O + hydrogen chloride (Cl)	chlorination of a saturated carbon	-32.3	-31.5
COc1oc(N(C)C)cc1OC(C)=O + water (O) → acetic acid (CC(=O)O) + COc1oc(N(C)C)cc1O	hydrolysis of the C(=O)-O bond	-0.2	-1.9
COc1oc(N(C)C)cc1OC(C)=O + chlorine (ClCl) → CC(=O)Oc1cc(N(C)C)oc1OCCl + hydrogen chloride (Cl)	chlorination of a saturated carbon	-28.9	-27.8